Enthalpies of homolysis, computed (gas phase, 298.15 K, ±2 kJ/mol):

CC(=O)NCNS(=O)(=O)CF

| bond | radicals formed | enthalpy of homolysis (kJ/mol) |
| --- | --- | --- |
| N-H | CC(=O)[N]CNS(=O)(=O)CF + [H] | 459 |
| C-F | [CH2]S(=O)(=O)NCNC(C)=O + [F] | 454 |
| N-H | CC(=O)NC[N]S(=O)(=O)CF + [H] | 448 |
| C-H | CC(=O)NCNS(=O)(=O)[CH]F + [H] | 420 |
| C-N | C[C]=O + [NH]CNS(=O)(=O)CF | 417 |
| C-H | [CH2]C(=O)NCNS(=O)(=O)CF + [H] | 411 |
| C-N | CC([NH])=O + [CH2]NS(=O)(=O)CF | 398 |
| C-H | CC(=O)N[CH]NS(=O)(=O)CF + [H] | 397 |
| C-C | [CH3] + O=[C]NCNS(=O)(=O)CF | 376 |
| C-N | [CH2]NC(C)=O + [NH]S(=O)(=O)CF | 375 |
| N-S | CC(=O)NC[NH] + O=[S](=O)CF | 329 |
| C-S | CC(=O)NCN[S](=O)=O + [CH2]F | 295 |

CC(=O)NCNS(=O)(=O)CN

| bond | radicals formed | enthalpy of homolysis (kJ/mol) |
| --- | --- | --- |
| N-H | CC(=O)[N]CNS(=O)(=O)CN + [H] | 462 |
| N-H | CC(=O)NC[N]S(=O)(=O)CN + [H] | 442 |
| N-H | CC(=O)NCNS(=O)(=O)C[NH] + [H] | 434 |
| C-N | C[C]=O + [NH]CNS(=O)(=O)CN | 421 |
| C-H | [CH2]C(=O)NCNS(=O)(=O)CN + [H] | 411 |
| C-N | CC([NH])=O + [CH2]NS(=O)(=O)CN | 403 |
| C-H | CC(=O)N[CH]NS(=O)(=O)CN + [H] | 400 |
| C-H | CC(=O)NCNS(=O)(=O)[CH]N + [H] | 393 |
| C-C | [CH3] + NCS(=O)(=O)NCN[C]=O | 379 |
| C-N | [CH2]S(=O)(=O)NCNC(C)=O + [NH2] | 378 |
| C-N | [CH2]NC(C)=O + [NH]S(=O)(=O)CN | 365 |
| N-S | CC(=O)NC[NH] + NC[S](=O)=O | 317 |
| C-S | CC(=O)NCN[S](=O)=O + [CH2]N | 293 |

CC(=O)NCNS(=O)(=O)CN(C)C

| bond | radicals formed | enthalpy of homolysis (kJ/mol) |
| --- | --- | --- |
| N-H | CC(=O)[N]CNS(=O)(=O)CN(C)C + [H] | 459 |
| N-H | CC(=O)NC[N]S(=O)(=O)CN(C)C + [H] | 437 |
| C-N | C[C]=O + CN(C)CS(=O)(=O)NC[NH] | 415 |
| C-H | [CH2]C(=O)NCNS(=O)(=O)CN(C)C + [H] | 411 |
| C-N | CC([NH])=O + [CH2]NS(=O)(=O)CN(C)C | 399 |
| C-H | CC(=O)N[CH]NS(=O)(=O)CN(C)C + [H] | 392 |
| C-H | [CH2]N(C)CS(=O)(=O)NCNC(C)=O + [H] | 390 |
| C-H | CC(=O)NCNS(=O)(=O)[CH]N(C)C + [H] | 384 |
| C-C | [CH3] + CN(C)CS(=O)(=O)NCN[C]=O | 374 |
| C-N | [CH2]NC(C)=O + CN(C)CS([NH])(=O)=O | 368 |
| C-N | [CH2]S(=O)(=O)NCNC(C)=O + C[N]C | 342 |
| C-N | C[N]CS(=O)(=O)NCNC(C)=O + [CH3] | 326 |
| N-S | CC(=O)NC[NH] + CN(C)C[S](=O)=O | 289 |
| C-S | CC(=O)NCN[S](=O)=O + [CH2]N(C)C | 279 |

CC(=O)NCNS(=O)(=O)CNC(C)=O

| bond | radicals formed | enthalpy of homolysis (kJ/mol) |
| --- | --- | --- |
| N-H | CC(=O)[N]CS(=O)(=O)NCNC(C)=O + [H] | 462 |
| N-H | CC(=O)[N]CNS(=O)(=O)CNC(C)=O + [H] | 461 |
| N-H | CC(=O)NC[N]S(=O)(=O)CNC(C)=O + [H] | 448 |
| C-N | C[C]=O + CC(=O)NCS(=O)(=O)NC[NH] | 423 |
| C-N | [CH2]S(=O)(=O)NCNC(C)=O + CC([NH])=O | 420 |
| C-N | CC(=O)NCNS(=O)(=O)C[NH] + C[C]=O | 420 |
| C-H | [CH2]C(=O)NCS(=O)(=O)NCNC(C)=O + [H] | 413 |
| C-H | [CH2]C(=O)NCNS(=O)(=O)CNC(C)=O + [H] | 411 |
| C-N | CC([NH])=O + [CH2]NS(=O)(=O)CNC(C)=O | 407 |
| C-H | CC(=O)N[CH]S(=O)(=O)NCNC(C)=O + [H] | 394 |
| C-H | CC(=O)N[CH]NS(=O)(=O)CNC(C)=O + [H] | 387 |
| C-C | CC(=O)NCNS(=O)(=O)CN[C]=O + [CH3] | 384 |
| C-C | [CH3] + CC(=O)NCS(=O)(=O)NCN[C]=O | 381 |
| C-N | [CH2]NC(C)=O + CC(=O)NCS([NH])(=O)=O | 377 |
| N-S | CC(=O)NC[NH] + CC(=O)NC[S](=O)=O | 332 |
| C-S | CC(=O)NCN[S](=O)=O + [CH2]NC(C)=O | 297 |

CC(=O)NCNS(=O)(=O)C[N+](=O)[O-]

| bond | radicals formed | enthalpy of homolysis (kJ/mol) |
| --- | --- | --- |
| N-H | CC(=O)[N]CNS(=O)(=O)C[N+](=O)[O-] + [H] | 460 |
| N-H | CC(=O)NC[N]S(=O)(=O)C[N+](=O)[O-] + [H] | 453 |
| C-H | CC(=O)NCNS(=O)(=O)[CH][N+](=O)[O-] + [H] | 420 |
| C-H | [CH2]C(=O)NCNS(=O)(=O)C[N+](=O)[O-] + [H] | 413 |
| C-N | C[C]=O + [NH]CNS(=O)(=O)C[N+](=O)[O-] | 406 |
| C-H | CC(=O)N[CH]NS(=O)(=O)C[N+](=O)[O-] + [H] | 400 |
| C-N | CC([NH])=O + [CH2]NS(=O)(=O)C[N+](=O)[O-] | 398 |
| C-C | [CH3] + O=[C]NCNS(=O)(=O)C[N+](=O)[O-] | 381 |
| C-N | [CH2]NC(C)=O + [NH]S(=O)(=O)C[N+](=O)[O-] | 381 |
| N-S | CC(=O)NC[NH] + O=[N+]([O-])C[S](=O)=O | 337 |
| C-S | CC(=O)NCN[S](=O)=O + [CH2][N+](=O)[O-] | 281 |
| C-N | [CH2]S(=O)(=O)NCNC(C)=O + O=[N+][O-] | 232 |

CC(=O)NCS(=O)(=O)NCBr

| bond | radicals formed | enthalpy of homolysis (kJ/mol) |
| --- | --- | --- |
| N-H | CC(=O)[N]CS(=O)(=O)NCBr + [H] | 464 |
| N-H | CC(=O)NCS(=O)(=O)[N]CBr + [H] | 441 |
| C-H | [CH2]C(=O)NCS(=O)(=O)NCBr + [H] | 412 |
| C-N | C[C]=O + [NH]CS(=O)(=O)NCBr | 410 |
| C-N | CC([NH])=O + [CH2]S(=O)(=O)NCBr | 402 |
| C-H | CC(=O)NCS(=O)(=O)N[CH]Br + [H] | 402 |
| C-H | CC(=O)N[CH]S(=O)(=O)NCBr + [H] | 380 |
| C-C | [CH3] + O=[C]NCS(=O)(=O)NCBr | 379 |
| C-N | CC(=O)NCS([NH])(=O)=O + [CH2]Br | 370 |
| N-S | CC(=O)NC[S](=O)=O + [NH]CBr | 305 |
| C-S | [CH2]NC(C)=O + O=[S](=O)NCBr | 283 |
| C-Br | [CH2]NS(=O)(=O)CNC(C)=O + [Br] | 270 |

CC(=O)NCS(=O)(=O)NCC1CC1

| bond | radicals formed | enthalpy of homolysis (kJ/mol) |
| --- | --- | --- |
| N-H | CC(=O)[N]CS(=O)(=O)NCC1CC1 + [H] | 464 |
| C-H | CC(=O)NCS(=O)(=O)NCC1[CH]C1 + [H] | 457 |
| C-H | CC(=O)NCS(=O)(=O)NC[C]1CC1 + [H] | 451 |
| N-H | CC(=O)NCS(=O)(=O)[N]CC1CC1 + [H] | 441 |
| C-N | CC([NH])=O + [CH2]S(=O)(=O)NCC1CC1 | 420 |
| C-N | C[C]=O + [NH]CS(=O)(=O)NCC1CC1 | 418 |
| C-H | [CH2]C(=O)NCS(=O)(=O)NCC1CC1 + [H] | 412 |
| C-C | [CH2]NS(=O)(=O)CNC(C)=O + [CH]1CC1 | 404 |
| C-H | CC(=O)N[CH]S(=O)(=O)NCC1CC1 + [H] | 398 |
| C-H | CC(=O)NCS(=O)(=O)N[CH]C1CC1 + [H] | 398 |
| C-C | [CH3] + O=[C]NCS(=O)(=O)NCC1CC1 | 379 |
| C-N | CC(=O)NCS([NH])(=O)=O + [CH2]C1CC1 | 376 |
| N-S | CC(=O)NC[S](=O)=O + [NH]CC1CC1 | 322 |
| C-S | [CH2]NC(C)=O + O=[S](=O)NCC1CC1 | 294 |

CC(=O)NCS(=O)(=O)NCC=O

| bond | radicals formed | enthalpy of homolysis (kJ/mol) |
| --- | --- | --- |
| N-H | CC(=O)[N]CS(=O)(=O)NCC=O + [H] | 468 |
| N-H | CC(=O)NCS(=O)(=O)[N]CC=O + [H] | 450 |
| C-N | CC([NH])=O + [CH2]S(=O)(=O)NCC=O | 423 |
| C-N | C[C]=O + [NH]CS(=O)(=O)NCC=O | 419 |
| C-H | [CH2]C(=O)NCS(=O)(=O)NCC=O + [H] | 414 |
| C-H | CC(=O)N[CH]S(=O)(=O)NCC=O + [H] | 403 |
| C-H | CC(=O)NCS(=O)(=O)NC[C]=O + [H] | 388 |
| C-C | [CH3] + O=[C]NCS(=O)(=O)NCC=O | 385 |
| C-N | CC(=O)NCS([NH])(=O)=O + [CH2]C=O | 357 |
| C-H | CC(=O)NCS(=O)(=O)N[CH]C=O + [H] | 348 |
| C-C | [CH2]NS(=O)(=O)CNC(C)=O + [CH]=O | 339 |
| N-S | CC(=O)NC[S](=O)=O + [NH]CC=O | 323 |
| C-S | [CH2]NC(C)=O + O=CCN[S](=O)=O | 300 |